Bonds broken and formed, computed (isolated molecules, 298.15 K, bond dissociation enthalpies in kJ/mol, ±2 kJ/mol)

COc1ccc(C(C)=CCC(=O)O)cc1 + [H][H] → CC(=O)O + C=C(C)c1ccc(OC)cc1; broken C-C in COc1ccc(C(C)=CCC(=O)O)cc1 404, H-H in [H][H] 435; formed C-H in CC(=O)O 413, C-H in C=C(C)c1ccc(OC)cc1 466; ΔH 839 - 879 = -40 kJ/mol

O=C(CS)Nc1cccc(Br)c1 + Br → O=C(CBr)Nc1cccc(Br)c1 + S; broken C-S in O=C(CS)Nc1cccc(Br)c1 299, Br-H in Br 365; formed C-Br in O=C(CBr)Nc1cccc(Br)c1 275, S-H in S 380; ΔH 664 - 655 = 9 kJ/mol